# Computed reaction enthalpies from bond strengths (gas phase, 298.15 K, bond dissociation enthalpies in kJ/mol, ±2 kJ/mol)

CS(=O)(=O)CCCC=[N+]=[N-] + chlorine, ClCl -> [N-]=[N+]=CCl + CS(=O)(=O)CCCCl; broken C-C in CS(=O)(=O)CCCC=[N+]=[N-] 362.6, Cl-Cl in chlorine, ClCl 242.0; formed C-Cl in [N-]=[N+]=CCl 306.9, C-Cl in CS(=O)(=O)CCCCl 356.9; ΔH 604.6 - 663.8 = -59.2 kJ/mol